Relaxed molecules: computed positions (Å); atoms in the order of the SMILES, hydrogens last

atom x y z
O1 -0.225 0.783 -2.733
N2 -0.553 0.563 -1.601
C3 -1.120 0.428 -0.565
O4 -0.902 0.035 0.695
C5 0.392 -0.357 0.975
F6 1.244 0.633 0.771
F7 0.756 -1.380 0.221
F8 0.410 -0.706 2.237

Bonds of each atom but hydrogen, with their lengths:
O1: N2 1.199
N2: O1 1.199, C3 1.189
C3: N2 1.189, O4 1.338
O4: C3 1.338, C5 1.381
C5: O4 1.381, F6 1.322, F7 1.322, F8 1.309
F6: C5 1.322
F7: C5 1.322
F8: C5 1.309

Triple bond: N2#C3

SMILES: [O-][N+]#COC(F)(F)F

---

atom x y z
C1 -1.679 1.746 2.483
C2 -1.627 1.027 1.364
C3 -1.967 1.584 0.021
S4 -0.539 1.643 -1.115
C5 0.078 -0.002 -1.047
C6 1.344 -0.245 -0.696
C7 1.969 -1.573 -0.741
C8 3.436 -1.673 -1.084
C9 2.985 -1.929 0.318
C10 -3.138 0.875 -0.633
F11 -4.255 1.034 0.123
F12 -2.908 -0.464 -0.716
H13 -1.417 1.313 3.437
H14 -1.982 2.784 2.472
H15 -1.318 -0.009 1.392
H16 -2.257 2.632 0.115
H17 -0.578 -0.797 -1.378
H18 1.966 0.580 -0.361
H19 1.336 -2.377 -1.092
H20 3.750 -2.514 -1.683
H21 3.955 -0.749 -1.287
H22 3.200 -1.180 1.065
H23 2.988 -2.946 0.678
H24 -3.344 1.244 -1.637

Bonds of each atom but hydrogen, with their lengths:
C1: C2 1.331, H13 1.080, H14 1.081
C2: C1 1.331, C3 1.493, H15 1.081
C3: C2 1.493, S4 1.826, C10 1.517, H16 1.091
S4: C3 1.826, C5 1.758
C5: S4 1.758, C6 1.336, H17 1.083
C6: C5 1.336, C7 1.468, H18 1.086
C7: C6 1.468, C8 1.510, C9 1.510, H19 1.082
C8: C7 1.510, C9 1.495, H20 1.079, H21 1.079
C9: C7 1.510, C8 1.495, H22 1.079, H23 1.079
C10: C3 1.517, F11 1.358, F12 1.361, H24 1.089
F11: C10 1.358
F12: C10 1.361

Double bonds: C1=C2, C5=C6

C3 [C@@H]: H16, S4, C10 clockwise seen from C2
C5=C6 E: S4 and C7 on opposite sides

SMILES: C=C[C@@H](S/C=C/C1CC1)C(F)F

---

atom x y z
C1 3.029 -0.297 2.433
C2 2.044 0.294 1.462
O3 1.677 1.448 1.571
C4 1.555 -0.623 0.371
C5 0.516 -0.051 -0.583
C6 -0.847 0.294 0.046
O7 -0.875 1.594 0.540
O8 -1.054 -0.635 1.083
N9 -1.976 0.215 -0.868
C10 -2.198 -1.106 -1.428
C11 -1.947 1.212 -1.926
H12 3.855 -0.770 1.903
H13 2.531 -1.075 3.013
H14 3.402 0.473 3.100
H15 1.179 -1.528 0.850
H16 2.442 -0.930 -0.193
H17 0.895 0.851 -1.063
H18 0.358 -0.791 -1.368
H19 -0.007 1.761 0.940
H20 -1.895 -0.380 1.477
H21 -1.490 -1.357 -2.233
H22 -2.128 -1.861 -0.652
H23 -3.200 -1.136 -1.856
H24 -1.809 2.199 -1.502
H25 -1.155 1.020 -2.665
H26 -2.901 1.182 -2.451

Bonds of each atom but hydrogen, with their lengths:
C1: C2 1.504, H12 1.089, H13 1.091, H14 1.085
C2: C1 1.504, O3 1.216, C4 1.507
O3: C2 1.216
C4: C2 1.507, C5 1.522, H15 1.091, H16 1.095
C5: C4 1.522, C6 1.540, H17 1.090, H18 1.090
C6: C5 1.540, O7 1.391, O8 1.408, N9 1.455
O7: C6 1.391, H19 0.970
O8: C6 1.408, H20 0.963
N9: C6 1.455, C10 1.452, C11 1.454
C10: N9 1.452, H21 1.101, H22 1.085, H23 1.090
C11: N9 1.454, H24 1.083, H25 1.100, H26 1.089

Double bond: C2=O3

SMILES: CC(=O)CCC(O)(O)N(C)C

---

atom x y z
S1 -2.366 -0.647 0.734
C2 -1.310 0.007 -0.317
C3 -1.714 0.618 -1.623
Br4 -1.192 -0.557 -3.083
O5 0.005 0.095 -0.162
C6 0.578 -0.459 1.023
C7 2.054 -0.177 0.978
Cl8 2.386 1.564 1.148
H9 -2.787 0.730 -1.679
H10 -1.194 1.557 -1.789
H11 0.106 -0.014 1.898
H12 0.395 -1.535 1.035
H13 2.551 -0.682 1.801
H14 2.486 -0.499 0.035

Bonds of each atom but hydrogen, with their lengths:
S1: C2 1.627
C2: S1 1.627, C3 1.497, O5 1.327
C3: C2 1.497, Br4 1.945, H9 1.080, H10 1.086
Br4: C3 1.945
O5: C2 1.327, C6 1.428
C6: O5 1.428, C7 1.503, H11 1.089, H12 1.092
C7: C6 1.503, Cl8 1.781, H13 1.086, H14 1.086
Cl8: C7 1.781

Double bond: S1=C2

SMILES: S=C(CBr)OCCCl

---

atom x y z
C1 2.356 -1.780 -2.667
C2 1.569 -0.870 -2.668
C3 0.610 0.224 -2.664
S4 -0.846 -0.122 -1.640
C5 -0.163 0.305 -0.060
O6 0.940 0.768 0.083
C7 -1.106 0.021 1.087
C8 -0.597 0.658 2.377
C9 -1.492 0.363 3.494
N10 -2.217 0.117 4.359
H11 3.055 -2.580 -2.664
H12 1.065 1.135 -2.277
H13 0.228 0.413 -3.665
H14 -2.103 0.381 0.835
H15 -1.181 -1.063 1.198
H16 0.401 0.291 2.611
H17 -0.519 1.738 2.263

Bonds of each atom but hydrogen, with their lengths:
C1: C2 1.203, H11 1.062
C2: C1 1.203, C3 1.455
C3: C2 1.455, S4 1.813, H12 1.089, H13 1.088
S4: C3 1.813, C5 1.773
C5: S4 1.773, O6 1.205, C7 1.512
O6: C5 1.205
C7: C5 1.512, C8 1.526, H14 1.090, H15 1.092
C8: C7 1.526, C9 1.461, H16 1.089, H17 1.089
C9: C8 1.461, N10 1.155
N10: C9 1.155

Double bond: C5=O6
Triple bonds: C1#C2, C9#N10

SMILES: C#CCSC(=O)CCC#N

---

atom x y z
C1 1.630 2.777 -1.517
C2 0.586 1.780 -1.907
O3 -0.436 2.013 -2.487
O4 0.958 0.529 -1.505
C5 0.091 -0.518 -1.854
F6 0.457 -0.967 -3.099
C7 0.259 -1.633 -0.849
C8 -0.262 -1.237 0.504
C9 0.588 -0.711 1.476
C10 0.090 -0.313 2.711
C11 -1.268 -0.432 2.989
C12 -2.124 -0.955 2.026
C13 -1.622 -1.354 0.794
H14 2.542 2.571 -2.074
H15 1.857 2.679 -0.458
H16 1.275 3.776 -1.741
H17 -0.928 -0.147 -1.925
H18 1.318 -1.891 -0.805
H19 -0.285 -2.497 -1.231
H20 1.644 -0.614 1.260
H21 0.761 0.088 3.458
H22 -1.655 -0.124 3.950
H23 -3.179 -1.053 2.235
H24 -2.292 -1.766 0.048

Bonds of each atom but hydrogen, with their lengths:
C1: C2 1.495, H14 1.088, H15 1.087, H16 1.084
C2: C1 1.495, O3 1.198, O4 1.366
O3: C2 1.198
O4: C2 1.366, C5 1.403
C5: O4 1.403, F6 1.373, C7 1.510, H17 1.087
F6: C5 1.373
C7: C5 1.510, C8 1.503, H18 1.091, H19 1.090
C8: C7 1.503, C9 1.394, C13 1.395
C9: C8 1.394, C10 1.390, H20 1.082
C10: C9 1.390, C11 1.391, H21 1.081
C11: C10 1.391, C12 1.391, H22 1.081
C12: C11 1.391, C13 1.389, H23 1.080
C13: C8 1.395, C12 1.389, H24 1.084

Double bond: C2=O3
Aromatic bonds: C8:C9, C8:C13, C9:C10, C10:C11, C11:C12, C12:C13

C5 [C@@H]: H17, F6, C7 clockwise seen from O4

SMILES: CC(=O)O[C@@H](F)Cc1ccccc1